Distorted molecules, computed positions (Å), relaxed positions (Å), forces (eV/Å, ±0.009) and work on the way back, half of force times distance (eV). Atoms in the order of the SMILES, hydrogens last

C=C[C@H](Br)[S@](C)=O

atom x y z x0 y0 z0 Fx Fy Fz work
C1 0.160 1.797 -1.072 0.192 1.830 -1.035 2.341 2.386 3.920 0.149
C2 -0.562 0.774 -0.741 -0.607 0.811 -0.731 -2.233 -1.463 -3.578 0.005
C3 -0.900 0.329 0.567 -0.961 0.332 0.633 -2.600 0.359 0.118 0.084
Br4 -0.340 1.294 2.026 -0.139 1.286 2.098 1.637 1.308 1.943 0.229
S5 -0.574 -1.349 0.832 -0.617 -1.466 0.850 -1.553 -4.957 -0.850 0.316
C6 1.237 -1.408 0.497 1.128 -1.439 0.438 -4.248 -1.523 -4.765 0.396
O7 -1.296 -2.257 -0.299 -1.307 -2.119 -0.286 2.152 2.905 2.549 0.205
H8 0.683 2.408 -0.173 0.664 2.432 -0.272 -1.193 -1.294 -2.432 0.116
H9 0.341 2.075 -2.046 0.378 2.083 -2.068 0.355 0.628 -1.883 0.030
H10 -1.132 0.193 -1.595 -1.072 0.219 -1.512 1.275 0.921 1.849 0.127
H11 -1.971 0.486 0.791 -2.035 0.390 0.805 0.116 -0.851 -0.945 0.031
H12 1.688 -0.804 1.140 1.666 -0.808 1.142 2.259 2.206 2.852 -0.026
H13 1.359 -2.495 0.552 1.464 -2.469 0.522 0.652 0.549 -0.185 0.044
H14 1.170 -0.945 -0.559 1.245 -1.083 -0.583 1.041 -1.174 1.406 0.103

Sum of the work: 1.809 eV. Energy above the relaxed shape: 1.828 eV

C=C(C)[C@H]1C[C@H]1/C=C/OC

atom x y z x0 y0 z0 Fx Fy Fz work
C1 0.550 -2.105 1.150 0.543 -2.205 1.189 8.377 -8.785 -0.425 0.402
C2 -0.459 -1.441 1.230 -0.482 -1.350 1.188 -4.608 8.254 2.633 0.373
C3 -1.660 -1.689 0.602 -1.796 -1.670 0.538 -8.789 -2.093 -3.429 0.687
C4 -0.454 0.026 1.846 -0.417 -0.001 1.807 4.509 0.347 -3.601 0.149
C5 0.853 0.836 2.141 0.871 0.729 2.028 -0.310 -6.642 -8.898 0.855
C6 -0.213 1.270 0.820 -0.070 1.208 0.950 0.163 -2.327 10.209 0.747
C7 0.306 1.053 -0.356 0.291 1.024 -0.468 1.413 0.542 -9.760 0.528
C8 -0.034 1.918 -1.389 -0.074 1.903 -1.406 1.222 -1.893 -1.459 0.002
O9 0.217 1.750 -2.815 0.183 1.848 -2.737 -3.239 4.002 3.506 0.388
C10 0.879 0.698 -3.245 0.930 0.728 -3.165 2.855 -3.243 4.249 0.194
H11 0.517 -3.227 0.715 0.459 -3.173 0.714 0.029 2.764 0.693 0.073
H12 1.480 -1.922 1.689 1.480 -1.963 1.668 -0.214 0.322 -0.360 -0.003
H13 -2.697 -1.711 1.312 -2.606 -1.621 1.267 2.880 0.756 -1.422 0.197
H14 -1.951 -2.745 0.072 -1.792 -2.663 0.093 1.748 2.147 1.137 0.239
H15 -1.884 -0.906 -0.258 -2.017 -0.935 -0.238 0.346 -1.344 1.841 0.015
H16 -1.143 0.297 2.510 -1.199 0.185 2.534 -3.138 0.388 2.444 0.095
H17 0.856 1.384 2.924 0.970 1.327 2.922 0.425 3.640 5.039 -0.085
H18 1.819 0.254 1.660 1.781 0.252 1.694 -2.326 2.011 1.727 0.072
H19 -0.638 2.165 1.163 -0.629 2.109 1.166 -0.956 0.983 -0.318 -0.032
H20 0.816 0.161 -0.725 0.856 0.137 -0.721 -0.060 -0.033 0.857 0.001
H21 -0.565 2.829 -1.239 -0.644 2.792 -1.166 -0.286 0.410 -0.018 0.003
H22 0.978 0.772 -4.262 1.045 0.830 -4.239 0.209 -0.232 -2.408 -0.027
H23 1.910 0.805 -2.708 1.912 0.711 -2.687 -0.966 -1.001 -1.261 0.033
H24 0.402 -0.280 -2.855 0.406 -0.202 -2.935 0.717 1.029 -0.977 0.081

Sum of the work: 4.988 eV. Energy above the relaxed shape: 5.089 eV